## Reaction enthalpies from bond strengths (calculated, gas phase, 298.15 K, bond dissociation enthalpies in kcal/mol, ±0.5 kcal/mol)

C1CNCCOC1 + ClCl -> Cl + ClC1CCNCCO1: ΔH -32.1 kcal/mol
  broken: H-C in C1CNCCOC1 93.7, Cl-Cl in ClCl 57.8
  formed: H-Cl in Cl 103.0, C-Cl in ClC1CCNCCO1 80.6

C1CNCNC1 + C -> CC1CCNCN1 + [H][H]: ΔH 8.6 kcal/mol
  broken: C-H in C1CNCNC1 92.0, C-H in C 104.7
  formed: C-C in CC1CCNCN1 84.0, H-H in [H][H] 104.1